**Bond strengths, computed (gas phase, 298.15 K, from a machine-learned potential, ±1.9 kJ/mol)**

CN=C(C)OC:

| bond | radicals formed | bond dissociation enthalpy (kJ/mol) |
| --- | --- | --- |
| C-O | CN=C(C)[O] + [CH3] | 298.6 |
| C-N | [CH3] + COC(C)=[N] | 329.2 |
| C-H | [CH2]N=C(C)OC + [H] | 372.9 |
| C-C | CN=[C]OC + [CH3] | 394.8 |
| C-H | [CH2]C(=NC)OC + [H] | 399.0 |
| C-O | C[C]=NC + C[O] | 399.2 |
| C-H | [CH2]OC(C)=NC + [H] | 413.9 |

C=C(C)C(=O)CC(=O)O:

| bond | radicals formed | bond dissociation enthalpy (kJ/mol) |
| --- | --- | --- |
| C-C | C=C(C)[C]=O + [CH2]C(=O)O | 326.5 |
| C-C | [CH2]C(=O)C(=C)C + O=[C]O | 358.3 |
| C-H | [CH2]C(=C)C(=O)CC(=O)O + [H] | 378.0 |
| C-H | C=C(C)C(=O)[CH]C(=O)O + [H] | 382.1 |
| C-C | C=[C]C + O=[C]CC(=O)O | 397.9 |
| C-C | C=[C]C(=O)CC(=O)O + [CH3] | 419.9 |
| C-O | C=C(C)C(=O)C[C]=O + [OH] | 457.6 |
| O-H | C=C(C)C(=O)CC([O])=O + [H] | 461.9 |
| C-H | [CH]=C(C)C(=O)CC(=O)O + [H] | 465.5 |

C1CC2CCNC2N1:

| bond | radicals formed | bond dissociation enthalpy (kJ/mol) |
| --- | --- | --- |
| C-H | [CH]1CC2CCNC2N1 + [H] | 382.1 |
| C-H | C1CC2CCN[C]2N1 + [H] | 387.6 |
| N-H | C1CC2CCNC2[N]1 + [H] | 399.1 |
| C-H | [CH]1CNC2NCCC12 + [H] | 413.0 |
| C-H | C1C[C]2CCNC2N1 + [H] | 418.0 |